Calculated enthalpies of isomers (gas phase, 298.15 K):

C10H8ClN5O3S2 (±0.04 eV)

isomer	enthalpy above the lowest of these (eV)
CS(=O)(=O)c1nnc(NC(=O)c2ncc(/C=C/Cl)cn2)s1	1.410
CN(C(=O)O)c1sc(/N=C/c2ncns2)nc1C(=O)CCl	0.000

C5H6O (±0.007 eV)

isomer	enthalpy above the lowest of these (eV)
C#C/C=C\OC	0.083
C#C/C=C/OC	0.000

C16H17N7O (±0.015 eV)

isomer	enthalpy above the lowest of these (eV)
CO[C@@H]1CCC[C@@H]1C#Cc1cc(Cc2nnc[nH]2)c2nn[nH]c2n1	0.039
CO[C@@H]1CCC[C@H]1C#Cc1cc(Cc2nnc[nH]2)c2nn[nH]c2n1	0.000

C12H16N2O (±0.011 eV)

isomer	enthalpy above the lowest of these (eV)
C=C[C@@H](N/C=C/N)c1ccc(OC)cc1	0.106
C=C[C@@H](N/C=C\N)c1ccc(OC)cc1	0.000

C4H8O3S2 (±0.018 eV)

isomer	enthalpy above the lowest of these (eV)
CC(=S)OCS(C)(=O)=O	0.289
CS(=O)(=O)C[C@@H](S)C=O	0.000

C14H21F2N3O (±0.013 eV)

isomer	enthalpy above the lowest of these (eV)
C[C@@H]1CO[C@@H](Cc2cn[nH]n2)[C@H]2CC[C@@H](C(F)F)C[C@@H]21	0.549
C[C@@H]1CO[C@@H](Cc2cn[nH]n2)[C@H]2CC[C@@H](C(F)F)C[C@H]21	0.347
C[C@@H]1CO[C@@H](Cc2cn[nH]n2)[C@@H]2CC[C@H](C(F)F)C[C@H]21	0.223
C[C@@H]1CO[C@@H](Cc2cn[nH]n2)[C@@H]2CC[C@@H](C(F)F)C[C@H]21	0.000